## Calculated reaction thermochemistry (isolated molecules, 298.15 K, machine-learned potential, ±0.6 kcal/mol)

reaction: type | heat of reaction (kcal/mol) | ΔG (kcal/mol) | log10 K
CP(C)c1cocn1 + ClCl (chlorine) -> CP(C)c1coc(Cl)n1 + Cl (hydrogen chloride): chlorination of the aromatic ring | -26.0 | -25.5 | 18.7
CP(C)c1cocn1 + O[N+](=O)[O-] (nitric acid) -> CP(C)c1coc([N+](=O)[O-])n1 + O (water): nitration of the aromatic ring with nitric acid | -19.3 | -18.0 | 13.2
CP(C)c1cocn1 + O[N+](=O)[O-] (nitric acid) -> CP(C)c1ncoc1[N+](=O)[O-] + O (water): nitration of the aromatic ring with nitric acid | -22.1 | -20.3 | 14.9
CP(C)c1cocn1 + ClCl (chlorine) -> CP(C)c1ncoc1Cl + Cl (hydrogen chloride): chlorination of the aromatic ring | -25.2 | -24.6 | 18.0
C=COCCC + Br (hydrogen bromide) -> CCCOCCBr: addition of hydrogen bromide to the C=C bond | -12.2 | -2.3 | 1.7
C=COCCC + Cl (hydrogen chloride) -> CCCOC(C)Cl: addition of hydrogen chloride to the C=C bond | -17.4 | -7.0 | 5.2
C=COCCC + O (water) -> CCCOC(C)O: addition of water to the C=C bond | -16.0 | -5.1 | 3.8
C=COCCC + Cl (hydrogen chloride) -> CCCOCCCl: addition of hydrogen chloride to the C=C bond | -9.9 | -0.1 | 0.1
O=C(OCF)OCCO + ClCl (chlorine) -> O=C(OCF)OC(Cl)CO + Cl (hydrogen chloride): chlorination of a saturated carbon | -29.1 | -28.2 | 20.7
O=C(OCF)OCCO + C (methane) -> CCO (ethanol) + COC(=O)OCF: exchange of groups with methane | 5.5 | 3.3 | -2.4
O=C(OCF)OCCO -> O=CCOC(=O)OCF + [H][H] (hydrogen): loss of hydrogen from the alcohol | 20.6 | 12.2 | -8.9
O=C(OCF)OCCO + C (methane) -> CCOC(=O)OCF + CO (methanol): exchange of groups with methane | 5.4 | 3.3 | -2.4